Calculated bond dissociation enthalpies of NCc1ccncc1O (isolated molecules, 298.15 K, ±0.5 kcal/mol)

bond: radicals formed, bond dissociation enthalpy (kcal/mol)
C-N: [NH2] (amino radical) + [CH2]c1ccncc1O, 78.3
C-C: [CH2]N + Oc1[c]ccnc1, 101.1
C-O: NCc1[c]cncc1 + [OH] (hydroxyl radical), 116.0
N-H: [NH]Cc1ccncc1O + [H] (hydrogen atom), 102.0
C-H: N[CH]c1ccncc1O + [H] (hydrogen atom), 83.8
C-H: NCc1[c]cncc1O + [H] (hydrogen atom), 112.3
C-H: NCc1c[c]ncc1O + [H] (hydrogen atom), 108.2
C-H: NCc1ccn[c]c1O + [H] (hydrogen atom), 108.0
O-H: NCc1ccncc1[O] + [H] (hydrogen atom), 91.0